# Bond strengths (computed, gas phase, 298.15 K, ±2 kJ/mol)

## COC(=O)C=CBr

{"bond": "C-Br", "radicals_formed": "[CH]=CC(=O)OC + [Br] (bromine atom)", "bond_dissociation_enthalpy_kj_per_mol": 338.7}
{"bond": "C-O", "radicals_formed": "[CH3] (methyl radical) + [O]C(=O)C=CBr", "bond_dissociation_enthalpy_kj_per_mol": 372.3}
{"bond": "C-H", "radicals_formed": "[CH2]OC(=O)C=CBr + [H] (hydrogen atom)", "bond_dissociation_enthalpy_kj_per_mol": 415.4}
{"bond": "C-O", "radicals_formed": "C[O] (methoxy radical) + O=[C]C=CBr", "bond_dissociation_enthalpy_kj_per_mol": 419.4}
{"bond": "C-C", "radicals_formed": "CO[C]=O + [CH]=CBr", "bond_dissociation_enthalpy_kj_per_mol": 434.6}
{"bond": "C-H", "radicals_formed": "COC(=O)C=[C]Br + [H] (hydrogen atom)", "bond_dissociation_enthalpy_kj_per_mol": 458.1}
{"bond": "C-H", "radicals_formed": "COC(=O)[C]=CBr + [H] (hydrogen atom)", "bond_dissociation_enthalpy_kj_per_mol": 472.8}

## COC(=O)CNC(=O)C(N)C(C)(C)C

{"bond": "C-C", "radicals_formed": "COC(=O)CNC(=O)[CH]N + C[C](C)C (tert-butyl radical)", "bond_dissociation_enthalpy_kj_per_mol": 304.6}
{"bond": "C-N", "radicals_formed": "COC(=O)CNC(=O)[CH]C(C)(C)C + [NH2] (amino radical)", "bond_dissociation_enthalpy_kj_per_mol": 341.6}
{"bond": "C-C", "radicals_formed": "COC(=O)CN[C]=O + CC(C)(C)[CH]N", "bond_dissociation_enthalpy_kj_per_mol": 343.3}
{"bond": "C-H", "radicals_formed": "COC(=O)[CH]NC(=O)C(N)C(C)(C)C + [H] (hydrogen atom)", "bond_dissociation_enthalpy_kj_per_mol": 353.4}
{"bond": "C-C", "radicals_formed": "COC(=O)CNC(=O)C(N)[C](C)C + [CH3] (methyl radical)", "bond_dissociation_enthalpy_kj_per_mol": 357.3}
{"bond": "C-H", "radicals_formed": "COC(=O)CNC(=O)[C](N)C(C)(C)C + [H] (hydrogen atom)", "bond_dissociation_enthalpy_kj_per_mol": 358.2}
{"bond": "C-C", "radicals_formed": "CO[C]=O + [CH2]NC(=O)C(N)C(C)(C)C", "bond_dissociation_enthalpy_kj_per_mol": 360.6}
{"bond": "C-O", "radicals_formed": "[CH3] (methyl radical) + CC(C)(C)C(N)C(=O)NCC([O])=O", "bond_dissociation_enthalpy_kj_per_mol": 370.5}
{"bond": "C-N", "radicals_formed": "[CH2]C(=O)OC + CC(C)(C)C(N)C([NH])=O", "bond_dissociation_enthalpy_kj_per_mol": 389.1}
{"bond": "C-N", "radicals_formed": "COC(=O)C[NH] + CC(C)(C)C(N)[C]=O", "bond_dissociation_enthalpy_kj_per_mol": 405.4}
{"bond": "N-H", "radicals_formed": "COC(=O)CNC(=O)C([NH])C(C)(C)C + [H] (hydrogen atom)", "bond_dissociation_enthalpy_kj_per_mol": 418.4}
{"bond": "C-H", "radicals_formed": "[CH2]OC(=O)CNC(=O)C(N)C(C)(C)C + [H] (hydrogen atom)", "bond_dissociation_enthalpy_kj_per_mol": 420.7}
{"bond": "C-O", "radicals_formed": "C[O] (methoxy radical) + CC(C)(C)C(N)C(=O)NC[C]=O", "bond_dissociation_enthalpy_kj_per_mol": 421.4}
{"bond": "C-H", "radicals_formed": "[CH2]C(C)(C)C(N)C(=O)NCC(=O)OC + [H] (hydrogen atom)", "bond_dissociation_enthalpy_kj_per_mol": 427.2}
{"bond": "N-H", "radicals_formed": "COC(=O)C[N]C(=O)C(N)C(C)(C)C + [H] (hydrogen atom)", "bond_dissociation_enthalpy_kj_per_mol": 461.9}

## CC(C)CNS(=O)(=O)C[N+](=O)[O-]

{"bond": "C-N", "radicals_formed": "[CH2]S(=O)(=O)NCC(C)C + O=[N+][O-]", "bond_dissociation_enthalpy_kj_per_mol": 236.4}
{"bond": "C-S", "radicals_formed": "CC(C)CN[S](=O)=O + [CH2][N+](=O)[O-]", "bond_dissociation_enthalpy_kj_per_mol": 281.5}
{"bond": "N-S", "radicals_formed": "CC(C)C[NH] + O=[N+]([O-])C[S](=O)=O", "bond_dissociation_enthalpy_kj_per_mol": 330.9}
{"bond": "C-C", "radicals_formed": "C[CH]C (isopropyl radical) + [CH2]NS(=O)(=O)C[N+](=O)[O-]", "bond_dissociation_enthalpy_kj_per_mol": 354.9}
{"bond": "C-C", "radicals_formed": "[CH3] (methyl radical) + C[CH]CNS(=O)(=O)C[N+](=O)[O-]", "bond_dissociation_enthalpy_kj_per_mol": 374.1}
{"bond": "C-N", "radicals_formed": "[CH2]C(C)C + [NH]S(=O)(=O)C[N+](=O)[O-]", "bond_dissociation_enthalpy_kj_per_mol": 396.4}
{"bond": "C-H", "radicals_formed": "CC(C)[CH]NS(=O)(=O)C[N+](=O)[O-] + [H] (hydrogen atom)", "bond_dissociation_enthalpy_kj_per_mol": 398.4}
{"bond": "C-H", "radicals_formed": "C[C](C)CNS(=O)(=O)C[N+](=O)[O-] + [H] (hydrogen atom)", "bond_dissociation_enthalpy_kj_per_mol": 408.1}
{"bond": "C-H", "radicals_formed": "CC(C)CNS(=O)(=O)[CH][N+](=O)[O-] + [H] (hydrogen atom)", "bond_dissociation_enthalpy_kj_per_mol": 423.3}
{"bond": "C-H", "radicals_formed": "[CH2]C(C)CNS(=O)(=O)C[N+](=O)[O-] + [H] (hydrogen atom)", "bond_dissociation_enthalpy_kj_per_mol": 427.3}
{"bond": "N-H", "radicals_formed": "CC(C)C[N]S(=O)(=O)C[N+](=O)[O-] + [H] (hydrogen atom)", "bond_dissociation_enthalpy_kj_per_mol": 432.5}